Electron affinities of radicals (calculated, gas phase, 298.15 K, from a machine-learned potential, ±0.019 eV)

radical: anion | electron affinity (eV)
- C=CCC(C)(C)[S]: C=CCC(C)(C)[S-] | 2.250